## Electron affinities of radicals, calculated (isolated molecules, 298.15 K, from a machine-learned potential, ±0.5 kcal/mol)

| radical | anion | electron affinity (kcal/mol) |
| --- | --- | --- |
| CO[C]1CC(C(C)(C)C)OC1=O | CO[C-]1CC(C(C)(C)C)OC1=O | 31.2 |
| CO[C]1CC(C(C)=O)OC1=O | CO[C-]1CC(C(C)=O)OC1=O | 38.4 |
| COC1C[C](C(C)(C)C)C(=O)O1 | COC1C[C-](C(C)(C)C)C(=O)O1 | 41.1 |
| COC1C[C](C(C)=O)OC1=O | COC1C[C-](C(C)=O)OC1=O | 44.2 |
| [CH2]C(=O)C1CC(OC)C(=O)O1 | [CH2-]C(=O)C1CC(OC)C(=O)O1 | 58.8 |